Dissociation curves of C=C[C@@H](O)Cl and CCO (ethanol), H···O, computed (gas phase, molecules kept rigid in the shapes that they have in contact, zero with the same shapes far apart, machine-learned potential, ±0.1 kcal/mol)

distance (Å)  interaction energy (kcal/mol)
1.41          -3.5
1.61          -9.1
1.81          -10.3
2.01          -9.7
2.21          -8.4
2.51          -6.4
2.81          -4.7
3.31          -2.8
3.81          -1.7
4.81          -0.7
5.81          -0.4
7.81          -0.1